# Calculated bonds broken and formed (isolated molecules, 298.15 K, bond dissociation enthalpies in kJ/mol, machine-learned potential, ±2 kJ/mol)

FC(F)(F)N1CC1c1ccccc1 + Br (hydrogen bromide) -> Brc1ccccc1 (bromobenzene) + FC(F)(F)N1CC1
Broken: C-C in FC(F)(F)N1CC1c1ccccc1 468.7, Br-H in Br (hydrogen bromide) 364.7
Formed: C-Br in Brc1ccccc1 (bromobenzene) 343.3, C-H in FC(F)(F)N1CC1 448.3
ΔH = 833.4 - 791.6 = 41.8 kJ/mol

COCC(Br)CCCO + S (hydrogen sulfide) -> OCCCC(S)Br + COC (dimethyl ether)
Broken: C-C in COCC(Br)CCCO 358.6, S-H in S (hydrogen sulfide) 380.5
Formed: C-S in OCCCC(S)Br 300.0, C-H in COC (dimethyl ether) 402.0
ΔH = 739.1 - 702.0 = 37.1 kJ/mol

CC(=O)OCCCO[N+](=O)[O-] + Br (hydrogen bromide) -> O=[N+]([O-])OCCBr + COC(C)=O (methyl acetate)
Broken: C-C in CC(=O)OCCCO[N+](=O)[O-] 378.6, Br-H in Br (hydrogen bromide) 364.7
Formed: C-Br in O=[N+]([O-])OCCBr 292.9, C-H in COC(C)=O (methyl acetate) 415.7
ΔH = 743.3 - 708.6 = 34.7 kJ/mol

Nc1cnccc1O + N (ammonia) -> Nc1ccncc1N + O (water)
Broken: C-O in Nc1cnccc1O 472.6, N-H in N (ammonia) 448.6
Formed: C-N in Nc1ccncc1N 445.4, O-H in O (water) 496.4
ΔH = 921.2 - 941.8 = -20.6 kJ/mol